# Enthalpies of isomers, computed (gas phase, 298.15 K)

## C11H16N4OS (±1.1 kJ/mol)

| isomer | ΔH relative to the lowest isomer listed (kJ/mol) |
| --- | --- |
| O=C(Nc1nnns1)[C@]12CCCC[C@H]1CCC2 | 0.0 |
| O=C(Nc1nnns1)[C@]12CCCC[C@@H]1CCC2 | 8.0 |

## C9H12N2O (±0.9 kJ/mol)

| isomer | ΔH relative to the lowest isomer listed (kJ/mol) |
| --- | --- |
| C/N=C(/CO)c1ccc(N)cc1 | 0.0 |
| C/N=C(\CO)c1ccc(N)cc1 | 22.2 |

## C7H10O2 (±0.8 kJ/mol)

| isomer | ΔH relative to the lowest isomer listed (kJ/mol) |
| --- | --- |
| C#C[C@H](O)[C@H](O)CC=C | 0.0 |
| C#C[C@H](O)[C@@H](O)CC=C | 0.5 |

## C8H12OS (±0.8 kJ/mol)

| isomer | ΔH relative to the lowest isomer listed (kJ/mol) |
| --- | --- |
| C=C[C@H](O)S/C=C\C1CC1 | 0.0 |
| C=C[C@H](O)S/C=C/C1CC1 | 5.2 |

## C12H22O2S (±1 kJ/mol)

| isomer | ΔH relative to the lowest isomer listed (kJ/mol) |
| --- | --- |
| CC(C)[C@]12CCC[C@@]1(CO)[C@@H](S)COC2 | 0.0 |
| CC(C)[C@]12CCC[C@@]1(CO)[C@H](S)COC2 | 18.7 |
| CC(C)[C@]12CCC[C@]1(CO)[C@@H](S)COC2 | 50.8 |
| CC(C)[C@]12CCC[C@]1(CO)[C@H](S)COC2 | 68.9 |

## C7H9NO5 (±2 kJ/mol)

| isomer | ΔH relative to the lowest isomer listed (kJ/mol) |
| --- | --- |
| N#CCCOC(=O)OCCC(=O)O | 0.0 |
| CC(=O)OCOC(=O)OCCC#N | 28.0 |
| COC(=O)COC(=O)OCCC#N | 53.6 |
| CC(=O)/C=N/OC(=O)CCC(=O)O | 138.2 |
| CC(=O)O[C@H]1CC[C@H]([N+](=O)[O-])C1=O | 291.7 |
| O=[N+]([O-])COCOCc1ccco1 | 457.1 |

## C9H16ClN7O4S (±1.3 kJ/mol)

| isomer | ΔH relative to the lowest isomer listed (kJ/mol) |
| --- | --- |
| CO[C@H]1[C@H](N)N[C@@H](Cl)[C@]1(NS(=O)(=O)c1n[nH]c(C)n1)C(N)=O | 0.0 |
| CO[C@H]1[C@H](N)N[C@H](Cl)[C@]1(NS(=O)(=O)c1n[nH]c(C)n1)C(N)=O | 1.6 |
| CO[C@H]1[C@H](N)N[C@@H](Cl)[C@@]1(NS(=O)(=O)c1n[nH]c(C)n1)C(N)=O | 9.0 |
| CO[C@H]1[C@H](N)N[C@H](Cl)[C@@]1(NS(=O)(=O)c1n[nH]c(C)n1)C(N)=O | 12.9 |

## C11H11FO (±1 kJ/mol)

| isomer | ΔH relative to the lowest isomer listed (kJ/mol) |
| --- | --- |
| C=C[C@H](O)/C=C/c1ccc(F)cc1 | 0.0 |
| C=C[C@H](O)/C=C\c1ccc(F)cc1 | 7.5 |